Relaxed molecules: calculated positions (Å); atoms in no particular order

25
C9H13NO2
H -0.371 -4.381 -1.520
H -0.190 -0.424 -0.294
C -0.932 1.803 0.645
C -0.966 3.260 0.139
O 2.701 -4.098 -1.269
H -3.101 3.338 0.623
H -1.587 1.168 0.035
C 0.579 0.083 0.296
N 0.366 1.216 0.843
C -2.142 3.519 1.105
H 0.161 -3.522 -2.958
H -0.941 2.568 2.668
H -0.064 3.776 0.467
C 1.609 -3.625 -1.409
H -1.114 3.423 -0.927
C -1.672 2.288 1.911
O 1.226 -2.433 -0.861
H 2.618 -0.083 1.029
H -2.176 4.477 1.616
C 2.163 -1.762 -0.107
C 0.476 -4.218 -2.184
H 0.793 -5.155 -2.627
C 1.863 -0.583 0.441
H 3.114 -2.262 -0.009
H -2.418 1.628 2.345

Bonds of each atom but hydrogen, with their lengths:
C3: C4 1.543, H7 1.097, N9 1.438, C16 1.545
C4: C3 1.543, C10 1.544, H13 1.090, H15 1.088
O5: C14 1.198
C8: H2 1.094, N9 1.276, C23 1.454
N9: C3 1.438, C8 1.276
C10: C4 1.544, H6 1.088, C16 1.545, H19 1.086
C14: O5 1.198, O17 1.367, C21 1.495
C16: C3 1.545, C10 1.545, H12 1.089, H25 1.086
O17: C14 1.367, C20 1.377
C20: O17 1.377, C23 1.334, H24 1.079
C21: H1 1.089, H11 1.088, C14 1.495, H22 1.084
C23: C8 1.454, H18 1.080, C20 1.334

Double bonds: O5=C14, C8=N9, C20=C23

SMILES: CC(=O)O/C=C\C=N\C1CCC1

Atoms in the order of the SMILES: C21, C14, O5, O17, C20, C23, C8, N9, C3, C4, C10, C16

---

21
C8H9NO3
O -0.424 2.388 1.467
N -1.151 -2.814 -2.558
H -1.210 0.291 2.315
C -0.792 -1.381 -0.667
C 2.830 3.112 0.194
C -0.853 0.112 1.308
C 2.252 2.108 0.530
H 0.159 3.104 1.197
H -1.553 -3.583 -3.059
H -0.223 1.350 -0.318
C -1.183 -1.041 0.704
H 1.660 0.724 1.989
H 1.740 0.078 0.341
C -1.510 -2.593 -1.281
H -1.808 -1.762 1.207
H 3.369 3.976 -0.103
O -2.309 -3.252 -0.643
O 0.038 -0.783 -1.331
H -0.467 -2.213 -2.981
C -0.033 1.230 0.750
C 1.467 0.947 0.939

Bonds of each atom but hydrogen, with their lengths:
O1: H8 0.962, C20 1.417
N2: H9 1.002, C14 1.345, H19 1.004
C4: C11 1.466, C14 1.537, O18 1.220
C5: C7 1.206, H16 1.061
C6: H3 1.083, C11 1.343, C20 1.495
C7: C5 1.206, C21 1.460
C11: C4 1.466, C6 1.343, H15 1.079
C14: N2 1.345, C4 1.537, O17 1.216
O17: C14 1.216
O18: C4 1.220
C20: O1 1.417, C6 1.495, H10 1.091, C21 1.538
C21: C7 1.460, H12 1.091, H13 1.090, C20 1.538

Double bonds: C4=O18, C6=C11, C14=O17
Triple bond: C5#C7

SMILES: C#CC[C@H](O)/C=C\C(=O)C(N)=O

Atoms in the order of the SMILES: C5, C7, C21, C20, O1, C6, C11, C4, O18, C14, N2, O17

---

31
C14H13F3O
C -2.046 -1.432 -0.768
F -0.235 -3.822 -1.458
H -2.861 0.521 -1.082
H -1.087 3.902 1.297
C -1.369 0.548 0.463
H -2.521 2.364 0.385
H 2.038 0.011 -2.634
H 2.316 2.212 -1.126
H 0.930 3.196 2.581
C -0.488 -0.242 1.206
C -1.547 1.992 0.679
H 2.709 2.247 1.383
C 0.706 2.754 1.615
C 2.127 0.215 -0.504
C 1.731 2.245 0.921
H 2.227 -1.526 -1.743
O 2.778 -0.278 0.390
C -0.690 2.900 1.178
H 0.666 -0.671 -1.772
C -0.988 -3.650 -0.359
H 0.322 -2.198 1.532
H 0.120 0.209 1.976
C -0.374 -1.604 0.960
F -0.401 -4.332 0.626
C -2.156 -0.073 -0.515
H 0.653 1.730 -0.869
C 1.655 1.659 -0.448
C 1.751 -0.549 -1.744
F -2.165 -4.236 -0.608
H -2.657 -1.897 -1.529
C -1.148 -2.196 -0.030

Bonds of each atom but hydrogen, with their lengths:
C1: C25 1.387, H30 1.081, C31 1.391
F2: C20 1.343
C5: C10 1.397, C11 1.471, C25 1.401
C10: C5 1.397, H22 1.080, C23 1.389
C11: C5 1.471, H6 1.083, C18 1.345
C13: H9 1.086, C15 1.338, C18 1.470
C14: O17 1.211, C27 1.520, C28 1.504
C15: H12 1.082, C13 1.338, C27 1.491
O17: C14 1.211
C18: H4 1.084, C11 1.345, C13 1.470
C20: F2 1.343, F24 1.334, F29 1.338, C31 1.499
C23: C10 1.389, H21 1.079, C31 1.389
F24: C20 1.334
C25: C1 1.387, H3 1.082, C5 1.401
C27: H8 1.097, C14 1.520, C15 1.491, H26 1.089
C28: H7 1.090, C14 1.504, H16 1.087, H19 1.092
F29: C20 1.338
C31: C1 1.391, C20 1.499, C23 1.389

Double bonds: C11=C18, C13=C15, C14=O17
Aromatic bonds: C1:C25, C1:C31, C5:C10, C5:C25, C10:C23, C23:C31

SMILES: CC(=O)C/C=C\C=C/c1ccc(C(F)(F)F)cc1

Atoms in the order of the SMILES: C28, C14, O17, C27, C15, C13, C18, C11, C5, C25, C1, C31, C20, F24, F29, F2, C23, C10

---

30
C14H14F2
H -2.780 1.952 0.532
C 1.710 -3.738 0.577
C -1.449 5.794 -0.424
H -0.360 5.808 -0.471
H -2.471 -0.386 1.062
H 1.178 -1.823 2.277
C -0.894 1.035 0.708
C -1.215 3.405 0.142
C -2.004 4.463 -0.083
H 2.425 -4.947 -2.509
C -1.392 -0.284 1.034
H 1.707 -4.044 1.616
F -1.929 6.216 -1.627
H 1.015 -1.066 -1.374
C 1.728 -2.959 -2.087
C 2.105 -4.639 -0.409
C 0.844 -1.475 1.297
H -1.175 -2.300 1.509
H 2.406 -5.640 -0.132
H -3.083 4.396 -0.026
H 1.301 -0.500 1.133
F -1.844 6.725 0.489
H 1.735 -2.650 -3.123
C 1.317 -2.445 0.242
C -0.652 -1.375 1.296
C 2.117 -4.251 -1.742
C 1.327 -2.066 -1.102
C -1.705 2.086 0.474
H -0.139 3.525 0.074
H 0.177 1.187 0.647

Bonds of each atom but hydrogen, with their lengths:
C2: H12 1.083, C16 1.393, C24 1.392
C3: H4 1.090, C9 1.482, F13 1.362, F22 1.362
C7: C11 1.447, C28 1.348, H30 1.083
C8: C9 1.339, C28 1.446, H29 1.085
C9: C3 1.482, C8 1.339, H20 1.083
C11: H5 1.084, C7 1.447, C25 1.344
F13: C3 1.362
C15: H23 1.081, C26 1.393, C27 1.389
C16: C2 1.393, H19 1.081, C26 1.388
C17: H6 1.092, H21 1.089, C24 1.509, C25 1.499
F22: C3 1.362
C24: C2 1.392, C17 1.509, C27 1.396
C25: C11 1.344, C17 1.499, H18 1.084
C26: H10 1.081, C15 1.393, C16 1.388
C27: H14 1.082, C15 1.389, C24 1.396
C28: H1 1.085, C7 1.348, C8 1.446

Double bonds: C7=C28, C8=C9, C11=C25
Aromatic bonds: C2:C16, C2:C24, C15:C26, C15:C27, C16:C26, C24:C27

SMILES: FC(F)/C=C/C=C/C=C\Cc1ccccc1

Atoms in the order of the SMILES: F22, C3, F13, C9, C8, C28, C7, C11, C25, C17, C24, C27, C15, C26, C16, C2

---

20
C4H10O5S
C 0.794 -0.373 -2.269
O 0.561 3.509 0.238
H 0.230 -2.032 -0.230
C -1.379 -1.146 1.501
H 0.416 0.781 1.921
O -1.324 1.917 0.426
H -1.505 -2.206 1.273
O -0.002 -0.795 1.403
H 0.585 0.411 -2.991
O 0.798 1.269 -0.573
H -1.677 -0.957 2.527
C 0.557 -1.049 0.122
O 0.660 1.734 1.825
S 0.068 2.211 0.467
H 1.874 -0.495 -2.192
C 0.208 -0.007 -0.925
H 0.358 -1.304 -2.627
H -1.991 -0.539 0.836
H -0.870 0.136 -0.993
H 1.638 -1.066 0.258

Bonds of each atom but hydrogen, with their lengths:
C1: H9 1.086, H15 1.090, C16 1.511, H17 1.089
O2: S14 1.407
C4: H7 1.092, O8 1.424, H11 1.085, H18 1.089
O6: S14 1.423
O8: C4 1.424, C12 1.421
O10: S14 1.582, C16 1.449
C12: H3 1.094, O8 1.421, C16 1.518, H20 1.090
O13: H5 0.988, S14 1.556
S14: O2 1.407, O6 1.423, O10 1.582, O13 1.556
C16: C1 1.511, O10 1.449, C12 1.518, H19 1.090

Double bonds: O2=S14, O6=S14

SMILES: COC[C@H](C)OS(=O)(=O)O

Atoms in the order of the SMILES: C4, O8, C12, C16, C1, O10, S14, O6, O2, O13

---

24
C6H13NO3S
N -1.138 0.229 -1.704
H -0.760 1.090 -2.081
H -2.892 -0.878 0.116
H 2.796 1.192 1.492
H 1.304 -0.056 -1.899
S 1.191 1.951 -0.047
H -1.415 -2.204 2.454
O 0.924 3.081 0.790
C -0.228 -0.353 -0.755
C 0.029 0.664 0.368
C -2.215 -1.712 1.914
H -0.082 -2.118 0.440
O 1.008 -0.780 -1.334
C -2.078 -1.374 0.632
H 2.895 0.328 -0.080
H 3.497 2.011 0.068
H -1.287 -0.414 -2.472
C 2.761 1.288 0.411
H -3.128 -1.512 2.455
H 0.417 0.172 1.259
H -0.887 1.186 0.635
C -0.840 -1.623 -0.168
O 1.186 2.114 -1.482
H -1.058 -2.281 -1.014

Bonds of each atom but hydrogen, with their lengths:
N1: H2 1.013, C9 1.438, H17 1.013
S6: O8 1.431, C10 1.783, C18 1.765, O23 1.444
O8: S6 1.431
C9: N1 1.438, C10 1.537, O13 1.430, C22 1.527
C10: S6 1.783, C9 1.537, H20 1.089, H21 1.088
C11: H7 1.083, C14 1.333, H19 1.080
O13: H5 0.965, C9 1.430
C14: H3 1.084, C11 1.333, C22 1.495
C18: H4 1.086, S6 1.765, H15 1.087, H16 1.087
C22: C9 1.527, H12 1.091, C14 1.495, H24 1.094
O23: S6 1.444

Double bonds: S6=O8, S6=O23, C11=C14

SMILES: C=CC[C@](N)(O)CS(C)(=O)=O

Atoms in the order of the SMILES: C11, C14, C22, C9, N1, O13, C10, S6, C18, O8, O23